Conformers (computed, gas phase, atoms numbered as in the SMILES, hydrogens last, from a machine-learned potential, ±0.4 kJ/mol):

CN(CCl)c1cn[nH]c1

conformer: shape, relative energy (kJ/mol)
- 1: C1-N2-C3-Cl4 -68°; C1-N2-C5-C6 -50°, 0.0
- 2: C1-N2-C3-Cl4 -67°; C1-N2-C5-C6 177°, 1.7

CC(=N)OCC1CCC1

- 1: C1-C2-O4-C5 -179°; C2-O4-C5-C6 -178°; O4-C5-C6-C7 54°, 0.0
- 2: C1-C2-O4-C5 -180°; C2-O4-C5-C6 -177°; O4-C5-C6-C7 70°, 0.1
- 3: C1-C2-O4-C5 180°; C2-O4-C5-C6 83°; O4-C5-C6-C7 169°, 1.4
- 4: C1-C2-O4-C5 -179°; C2-O4-C5-C6 -178°; O4-C5-C6-C7 72°, 1.6
- 5: C1-C2-O4-C5 180°; C2-O4-C5-C6 178°; O4-C5-C6-C7 50°, 3.1

CS[C@@H]1CC[C@H](C(F)(F)F)CC1

- 1: C1-S2-C3-C4 -73°; C5-C6-C7-F8 177°; S2 on C3 axial; C7 on C6 equatorial, 0.0
- 2: C1-S2-C3-C4 38°; C5-C6-C7-F8 178°; S2 on C3 axial; C7 on C6 equatorial, 17.2
- 3: C1-S2-C3-C4 -166°; C5-C6-C7-F8 -57°, 19.4
- 4: C1-S2-C3-C4 179°; C5-C6-C7-F8 173°, 21.2
- 5: C1-S2-C3-C4 71°; C5-C6-C7-F8 -59°, 23.7

CS[C@@H]1CC[C@@H](C(F)(F)F)CC1

- 1: C1-S2-C3-C4 -71°; C5-C6-C7-F8 -59°; S2 on C3 equatorial; C7 on C6 equatorial, 0.0
- 2: C1-S2-C3-C4 64°; C5-C6-C7-F8 62°; S2 on C3 equatorial; C7 on C6 equatorial, 2.4
- 3: C1-S2-C3-C4 -73°; C5-C6-C7-F8 -57°; S2 on C3 axial; C7 on C6 axial, 10.0
- 4: C1-S2-C3-C4 -165°; C5-C6-C7-F8 -53°, 20.8
- 5: C1-S2-C3-C4 179°; C5-C6-C7-F8 58°, 23.2

CC(C)[P@H]CC(C)(C)C

- 1: C1-C2-P4-C5 164°; C2-P4-C5-C6 -178°; P4-C5-C6-C7 -63°, 0.0
- 2: C1-C2-P4-C5 172°; C2-P4-C5-C6 173°; P4-C5-C6-C7 57°, 0.9
- 3: C1-C2-P4-C5 -79°; C2-P4-C5-C6 173°; P4-C5-C6-C7 57°, 2.3
- 4: C1-C2-P4-C5 60°; C2-P4-C5-C6 102°; P4-C5-C6-C7 -176°, 3.0

CCN1COC[C@H]2CC[C@H](Oc3nnno3)C[C@@H]2C1

- 1: C1-C2-N3-C4 161°; C9-C10-O11-C12 159°; C10-O11-C12-N13 -1°; C6 on C7 equatorial; O11 on C10 equatorial; C19 on C18 equatorial, 0.0
- 2: C1-C2-N3-C4 68°; C9-C10-O11-C12 161°; C10-O11-C12-N13 -1°; C6 on C7 equatorial; O11 on C10 equatorial; C19 on C18 equatorial, 2.1
- 3: C1-C2-N3-C4 -162°; C9-C10-O11-C12 159°; C10-O11-C12-N13 -3°; C6 on C7 equatorial; O11 on C10 equatorial; C19 on C18 equatorial, 2.6
- 4: C1-C2-N3-C4 -67°; C9-C10-O11-C12 159°; C10-O11-C12-N13 -2°; C6 on C7 equatorial; O11 on C10 equatorial; C19 on C18 equatorial, 4.0
- 5: C1-C2-N3-C4 67°; C9-C10-O11-C12 159°; C10-O11-C12-N13 -3°; C6 on C7 equatorial; O11 on C10 equatorial; C19 on C18 equatorial, 6.0